## Reaction enthalpies from bond strengths (calculated, gas phase, 298.15 K, bond dissociation enthalpies in kJ/mol, from a machine-learned potential, ±2 kJ/mol)

O=C(CO)CC1CO1 + chloromethane (CCl) → CCC(=O)CO + chlorooxirane (ClC1CO1)
Broken: C-C in O=C(CO)CC1CO1 375.5, C-Cl in chloromethane (CCl) 349.7
Formed: C-C in CCC(=O)CO 353.6, C-Cl in chlorooxirane (ClC1CO1) 373.3
ΔH = 725.2 - 726.9 = -1.7 kJ/mol

O=C(CO)CS + hydrogen ([H][H]) → CC(=O)CS + water (O)
Broken: C-O in O=C(CO)CS 372.5, H-H in hydrogen ([H][H]) 435.4
Formed: C-H in CC(=O)CS 402.5, O-H in water (O) 496.4
ΔH = 807.9 - 898.9 = -91.0 kJ/mol

O=C(CS)CBr + hydrogen chloride (Cl) → O=C(CBr)C(S)Cl + hydrogen ([H][H])
Broken: C-H in O=C(CS)CBr 340.9, Cl-H in hydrogen chloride (Cl) 431.1
Formed: C-Cl in O=C(CBr)C(S)Cl 258.2, H-H in hydrogen ([H][H]) 435.4
ΔH = 772.0 - 693.6 = 78.4 kJ/mol

O=C(CS)CS + hydrogen chloride (Cl) → SCCl + O=CCS
Broken: C-C in O=C(CS)CS 325.2, Cl-H in hydrogen chloride (Cl) 431.1
Formed: C-Cl in SCCl 318.0, C-H in O=CCS 375.2
ΔH = 756.3 - 693.2 = 63.1 kJ/mol

O=C(O)CC(=O)CBr + ammonia (N) → NCC(=O)CBr + formic acid (O=CO)
Broken: C-C in O=C(O)CC(=O)CBr 357.1, N-H in ammonia (N) 448.6
Formed: C-N in NCC(=O)CBr 334.6, C-H in formic acid (O=CO) 411.6
ΔH = 805.7 - 746.2 = 59.5 kJ/mol

O=C(O)CC(=O)CS + chloromethane (CCl) → methane (C) + O=C(O)CC(=O)C(S)Cl
Broken: H-C in O=C(O)CC(=O)CS 343.7, C-Cl in chloromethane (CCl) 349.7
Formed: H-C in methane (C) 438.0, C-Cl in O=C(O)CC(=O)C(S)Cl 261.3
ΔH = 693.4 - 699.3 = -5.9 kJ/mol

O=CCC(=O)CCO + chloromethane (CCl) → methane (C) + O=C(Cl)CC(=O)CCO
Broken: H-C in O=CCC(=O)CCO 373.4, C-Cl in chloromethane (CCl) 349.7
Formed: H-C in methane (C) 438.0, C-Cl in O=C(Cl)CC(=O)CCO 347.2
ΔH = 723.1 - 785.2 = -62.1 kJ/mol